Reaction energies (calculated, gas phase, 298.15 K, ±0.7 kcal/mol)

reaction                                                   type                                              heat of reaction (kcal/mol)  Gibbs energy of reaction (kcal/mol)  log10 K
OCC(Cc1ccncc1)C1CC1 + [H][H] ⇌ CC(C)C(CO)Cc1ccncc1         opening of the three-membered ring with hydrogen  -34.8                        -26.3                                19.3
OCC(Cc1ccncc1)C1CC1 + C ⇌ CCc1ccncc1 + OCCC1CC1            exchange of groups with methane                   5.3                          2.5                                  -1.8
OCC(Cl)Cc1ccc(F)cc1 + ClCl ⇌ OC(Cl)C(Cl)Cc1ccc(F)cc1 + Cl  chlorination of a saturated carbon                -31.8                        -30.9                                22.7
OCC(Cl)Cc1ccc(F)cc1 ⇌ OCC=Cc1ccc(F)cc1 + Cl                loss of hydrogen chloride                         15.6                         4.1                                  -3.0
OCC(F)CB(O)O ⇌ C=C(F)CB(O)O + O                            loss of water                                     7.4                          -3.9                                 2.8
OCC(F)CB(O)O + ClCl ⇌ OB(O)CC(F)C(O)Cl + Cl                chlorination of a saturated carbon                -31.5                        -30.8                                22.6